**Electron affinities of radicals (calculated, gas phase, 298.15 K, from a machine-learned potential, ±2 kJ/mol)**

radical,anion,electron affinity (kJ/mol)
[CH2]C(=O)C(C)CC(N)=O,[CH2-]C(=O)C(C)CC(N)=O,240
C[C](CC(N)=O)C(C)=O,CC(=O)[C-](C)CC(N)=O,202
CC(=O)C(C)[CH]C(N)=O,CC(=O)C(C)[CH-]C(N)=O,180
CC(=O)C(C)CC([NH])=O,CC(=O)C(C)CC([NH-])=O,294
CC(C)(C)C1CCS[N]1,CC(C)(C)C1CCS[N-]1,79
CC(C)(C)CPC[NH],CC(C)(C)CPC[NH-],114
[O]c1ccc(F)cn1,[O-]c1ccc(F)cn1,265
CC=NCB([O])O,CC=NCB([O-])O,283
CNC1=C[N]N=C1,CNc1cn[n-]c1,201
[NH]C(=O)CC(=O)NCS,[NH-]C(=O)CC(=O)NCS,352
NC(=O)[CH]C(=O)NCS,NC(=O)[CH-]C(=O)NCS,268
NC(=O)CC(=O)[N]CS,NC(=O)CC(=O)[N-]CS,350
NC(=O)CC(=O)NC[S],NC(=O)CC(=O)NC[S-],270